Torsional energies of CC(=O)C(=N)C[SiH3] (calculated, isolated molecules, the rest relaxed at each angle, atoms numbered as in the SMILES, hydrogens last, ±0.1 kcal/mol)

| C1-C2-C4-N5 angle (degrees) | torsional energy (kcal/mol) |
| --- | --- |
| 0 | 0.0 |
| 30 | 0.8 |
| 60 | 2.3 |
| 90 | 3.9 |
| 120 | 3.3 |
| 150 | 1.2 |
| 180 | 0.5 |
| 210 | 1.2 |
| 240 | 3.3 |
| 270 | 3.9 |
| 300 | 2.3 |
| 330 | 0.8 |